Calculated positions (Å) and forces (eV/Å, ±0.009), distorted molecules. Atoms in the order of the SMILES, hydrogens last

O[C@@H](Cl)/C=C/c1ccc(Cl)cc1:

Energy above the relaxed shape: 9.377 eV

{"atoms": ["O", "C", "Cl", "C", "C", "C", "C", "C", "C", "Cl", "C", "C", "H", "H", "H", "H", "H", "H", "H", "H"],
 "positions": [[2.337, -0.795, -3.025], [2.913, -0.639, -1.736], [3.927, 0.99, -1.922], [1.736, -0.187, -0.763], [0.581, -0.401, -0.646], [-0.578, -0.145, 0.19], [-0.2, 0.81, 1.32], [-1.282, 0.846, 2.263], [-2.438, 0.314, 2.267], [-3.653, 0.768, 3.257], [-2.728, -0.247, 0.997], [-1.769, -0.437, 0.09], [1.779, -0.295, -3.219], [3.661, -1.109, -1.571], [2.105, 0.58, 0.155], [-0.056, -0.727, -1.749], [0.672, 1.316, 1.42], [-0.886, 1.56, 3.092], [-3.968, -0.695, 0.763], [-1.967, -1.179, -0.783]],
 "forces": [[15.398, -14.292, 5.731], [-12.453, 10.657, -4.425], [-0.172, -0.24, 0.335], [15.153, 3.813, 3.203], [-15.559, -4.24, -5.824], [12.898, 7.374, 4.864], [-6.703, -4.969, -1.329], [10.578, 6.186, 2.558], [-4.329, -2.563, -4.673], [-1.908, 0.319, 2.137], [-6.577, -1.621, 2.102], [-7.484, -6.123, -5.059], [-13.746, 12.724, -3.95], [8.161, -7.242, 2.452], [-0.018, -2.385, -2.138], [2.088, -0.364, 2.414], [2.305, 1.261, 0.401], [-1.532, -1.302, -0.792], [4.123, 1.514, 0.776], [-0.226, 1.495, 1.216]]}

C=CC/N=C(\Cc1ccc(C#N)cc1)OC:

Energy above the relaxed shape: 2.224 eV

{"atoms": ["C", "C", "C", "N", "C", "C", "C", "C", "C", "C", "C", "N", "C", "C", "O", "C", "H", "H", "H", "H", "H", "H", "H", "H", "H", "H", "H", "H", "H", "H"],
 "positions": [[-3.197, 1.752, -1.373], [-2.015, 2.406, -1.245], [-1.043, 1.972, -0.191], [-1.537, 1.03, 0.824], [-1.299, -0.186, 0.519], [-0.564, -0.828, -0.668], [0.836, -0.868, -0.522], [1.57, -0.458, -1.464], [2.991, -0.436, -1.333], [3.578, -0.981, -0.15], [5.042, -1.066, -0.043], [6.2, -1.123, 0.042], [2.756, -1.499, 0.806], [1.479, -1.417, 0.678], [-1.715, -1.171, 1.387], [-2.363, -0.729, 2.532], [-3.913, 2.153, -2.16], [-3.5, 1.051, -0.731], [-1.707, 3.236, -1.875], [-0.694, 2.887, 0.407], [-0.086, 1.679, -0.627], [-0.901, -0.168, -1.595], [-1.115, -1.839, -0.822], [1.272, 0.033, -2.334], [3.77, -0.175, -2.048], [3.153, -1.903, 1.734], [0.716, -1.848, 1.366], [-2.731, -1.645, 3.091], [-3.338, -0.084, 2.374], [-1.689, -0.07, 3.153]],
 "forces": [[0.917, 4.682, -3.778], [-0.922, -1.415, 0.624], [1.144, 2.089, 1.624], [0.415, -0.435, -1.614], [-0.271, -0.674, 1.044], [-6.003, 0.646, -1.497], [-0.254, -2.939, 5.708], [6.696, 2.698, -4.222], [1.608, -1.495, 1.96], [1.342, 1.127, -3.016], [-0.781, 0.168, 0.019], [-0.455, 0.001, -0.047], [3.425, -0.825, 2.888], [-7.288, -0.035, -1.402], [0.277, 0.225, -1.26], [-2.23, 1.093, 2.207], [0.884, -0.854, 1.134], [-1.027, -2.68, 2.228], [-0.182, -0.212, 0.0], [-0.732, -0.903, -0.768], [-0.07, -0.403, -0.275], [0.888, -1.447, 1.686], [1.246, 1.447, 0.289], [-1.189, 0.368, -1.316], [-0.911, 0.422, -0.418], [0.181, -0.069, -0.286], [1.125, 0.397, -0.109], [0.854, 1.058, -0.617], [1.966, -1.163, -0.279], [-0.654, -0.873, -0.505]]}

CC(C)c1cccc(/C=C/CF)c1:

Energy above the relaxed shape: 1.498 eV

{"atoms": ["C", "C", "C", "C", "C", "C", "C", "C", "C", "C", "C", "F", "C", "H", "H", "H", "H", "H", "H", "H", "H", "H", "H", "H", "H", "H", "H", "H"],
 "positions": [[-2.874, -0.294, -1.887], [-2.296, -0.487, -0.53], [-3.313, -0.08, 0.551], [-0.991, 0.45, -0.276], [-1.111, 1.792, -0.496], [0.041, 2.538, -0.273], [1.274, 1.904, 0.008], [1.389, 0.527, 0.162], [2.647, -0.094, 0.475], [2.803, -1.4, 0.873], [4.287, -1.869, 1.207], [4.293, -2.254, 2.451], [0.212, -0.24, -0.024], [-2.061, -0.59, -2.693], [-3.81, -0.917, -2.064], [-3.19, 0.667, -2.123], [-2.041, -1.513, -0.371], [-4.206, -0.723, 0.417], [-2.894, -0.255, 1.521], [-3.591, 0.901, 0.561], [-2.031, 2.301, -0.743], [0.03, 3.54, -0.401], [2.155, 2.507, 0.186], [3.506, 0.624, 0.482], [2.017, -2.01, 1.027], [4.454, -2.669, 0.529], [4.999, -1.085, 1.07], [0.228, -1.292, 0.143]],
 "forces": [[0.902, -2.97, -2.487], [0.846, 2.836, 1.63], [0.184, -3.433, -0.409], [-1.863, -4.369, -1.283], [1.176, 1.093, 0.704], [0.992, -2.956, -0.017], [-0.55, 0.606, 0.206], [-1.586, -0.413, -0.517], [1.066, -0.94, 0.901], [4.906, 4.357, -0.738], [-3.641, 1.316, -2.62], [0.494, -1.374, 3.254], [-0.137, 2.421, 0.389], [-1.744, 0.485, 1.381], [1.256, 0.359, 0.299], [-0.267, 2.008, -0.107], [0.382, -0.571, 0.055], [0.253, 0.432, 0.297], [0.177, -0.367, 0.644], [-0.73, 2.712, -0.521], [-0.131, -0.254, -0.04], [-0.02, 3.028, -0.258], [-0.007, 0.121, -0.13], [-0.533, -1.002, -0.117], [-2.3, -2.215, 0.385], [0.729, -1.001, -0.396], [0.318, 0.652, -0.33], [-0.176, -0.565, -0.173]]}

[N-]=[N+]=NC(=O)[C@@H]1C[C@@H](CN)CO1:

Energy above the relaxed shape: 0.528 eV

{"atoms": ["N", "N", "N", "C", "O", "C", "C", "C", "C", "N", "C", "O", "H", "H", "H", "H", "H", "H", "H", "H", "H", "H"],
 "positions": [[3.069, -0.331, -4.36], [2.636, -0.008, -3.375], [2.242, 0.379, -2.254], [0.834, 0.202, -2.093], [0.109, -0.241, -2.943], [0.42, 0.59, -0.691], [0.685, -0.592, 0.276], [-0.69, -0.854, 0.904], [-0.852, -0.17, 2.257], [-0.427, 1.227, 2.206], [-1.625, -0.29, -0.16], [-0.959, 0.874, -0.644], [1.075, 1.661, -0.33], [1.033, -1.468, -0.271], [1.429, -0.323, 1.021], [-0.866, -1.922, 1.037], [-1.89, -0.302, 2.588], [-0.217, -0.68, 2.982], [-0.535, 1.661, 3.112], [-0.994, 1.747, 1.549], [-1.774, -1.001, -0.977], [-2.594, 0.023, 0.225]],
 "forces": [[-0.007, 0.015, 0.019], [-0.006, -0.036, -0.025], [-0.002, -0.016, -0.005], [0.21, 0.262, 0.063], [-0.065, -0.019, 0.02], [1.52, 2.828, 1.032], [0.068, 0.146, 0.065], [-0.017, 0.016, -0.008], [-0.031, 0.018, -0.004], [-0.013, 0.008, 0.01], [0.002, -0.063, 0.048], [0.25, 0.078, -0.051], [-1.953, -3.23, -1.142], [0.003, 0.016, -0.023], [-0.016, -0.021, -0.009], [0.002, -0.006, -0.005], [0.014, -0.002, -0.008], [0.018, -0.01, 0.015], [-0.002, -0.005, 0.001], [0.013, -0.005, 0.002], [0.004, 0.015, 0.003], [0.007, 0.013, 0.002]]}